## Enthalpies of isomers (calculated, isolated molecules, 298.15 K)

### C4H7FO2 (±0.3 kcal/mol)

isomer: enthalpy above the lowest of these (kcal/mol)
C[C@@H](F)CC(=O)O: 0.0
CC(=O)OCCF: 12.8
O=C(CO)CCF: 24.3
O=C[C@@H](F)CCO: 30.0
O/C=C(\O)CCF: 32.2
OC/C=C\[C@@H](O)F: 33.3
OCC/C(O)=C/F: 36.2
CO/C=C/[C@@H](O)F: 38.7
O[C@@H](F)C[C@@H]1CO1: 40.4
OCO/C=C/CF: 43.0
COC/C(O)=C/F: 48.9
CO[C@@H]1O[C@@H]1CF: 57.4

### C12H14ClN3O4S (±0.3 kcal/mol)

COC(=O)c1ncnnc1CC(=O)[C@@H]1SCC[C@]1(Cl)OC: 0.0
COC(=O)c1ncnnc1CC(=O)[C@@H]1SCC[C@@]1(Cl)OC: 2.4

### C7H16N2O4S (±0.2 kcal/mol)

CN1C[C@@](C)(N[C@@H](O)S(C)(=O)=O)CO1: 0.0
CN1C[C@@](C)(N[C@H](O)S(C)(=O)=O)CO1: 0.2

### C11H16N2OS (±0.7 kcal/mol)

CSc1cc(N(C)C)ccc1NC(C)=O: 0.0
CSCC(=O)Nc1cccc(N(C)C)c1: 1.0
CSc1cccc(NC(=O)CN(C)C)c1: 1.6
CSCNC(=O)c1cccc(N(C)C)c1: 2.6
CSc1cccc(C(=O)NCN(C)C)c1: 3.7
CS[C@@H](NC(=O)c1ccccc1)N(C)C: 3.7
COc1ccc(NC(=S)NC(C)C)cc1: 3.8
CS[C@@H]1CO[C@H](N(C)C)c2cccnc21: 18.7
c1cncc(CN[C@@H]2OCCCCS2)c1: 21.5
C[C@@]1([C@H](O)c2cccnn2)CCCCS1: 21.6
CC(C)(C)NC(=S)NOc1ccccc1: 32.2
CC(C)(C)[C@@]1(/C=N/O)CCc2nscc21: 40.2